# Computed geometry (isolated molecules, Å, at the energy minimum)

## O=C(Cc1ccccc1)[C@H]1CCCCNC1, C14H19NO

35
O=C(Cc1ccccc1)[C@H]1CCCCNC1 C14H19NO
H 3.196 0.805 3.838
H -0.965 1.548 4.519
H 0.031 -3.209 -0.241
C -2.085 -0.686 -2.199
H -0.578 -0.072 0.188
H -0.465 0.591 -2.775
C 2.075 1.483 2.143
C 1.133 1.134 4.335
H -1.785 -3.646 -1.688
N -0.372 -2.456 -0.777
H -2.820 -0.213 -2.853
C -1.028 0.366 -1.863
H 1.401 -1.514 -0.225
C -0.964 -2.996 -1.995
H -0.258 -3.612 -2.568
C -0.111 1.528 3.857
C 0.829 1.884 1.657
H 1.251 0.845 5.369
C -0.035 -0.029 -0.761
C 1.012 1.058 -0.664
C 2.226 1.112 3.473
H -2.612 -0.997 -1.295
C -1.501 -1.903 -2.918
H -2.256 -2.357 -3.561
H 1.103 -1.442 -1.948
H -1.231 2.203 2.155
H 2.924 1.460 1.471
H -0.707 -1.558 -3.584
O 2.083 0.974 -1.228
H -1.527 1.293 -1.568
H -0.348 2.582 0.014
H 1.359 3.065 -0.065
C -0.261 1.898 2.524
C 0.677 2.260 0.202
C 0.613 -1.398 -0.970

Rotational constants (GHz): 0.994, 0.278, 0.266

## O=C(Cc1ccccc1)[C@H]1CN[C@H]2CCCC[C@@H]2C1, C17H23NO

42
O=C(Cc1ccccc1)[C@H]1CN[C@H]2CCCC[C@@H]2C1 C17H23NO
H 2.268 1.421 -0.081
H 3.715 -0.831 3.035
C 1.735 -0.632 0.199
C 1.239 1.250 1.787
C -2.638 -0.367 -1.125
C 0.634 -0.622 -2.062
H -4.370 1.604 1.733
N 0.243 1.267 -0.441
C 2.810 -0.597 2.473
H 1.152 1.438 -2.285
C -3.376 -0.218 1.174
C -3.784 1.611 -0.332
H 2.002 -1.194 2.908
C -3.161 0.903 -1.355
C 1.415 0.860 0.329
H 3.186 -2.053 0.914
H 1.027 2.318 1.850
H -2.347 -1.909 0.338
H -0.579 1.175 -2.345
C 1.875 -1.020 -1.270
H 2.741 -0.500 -1.693
H -4.177 2.599 -0.526
C -2.754 -0.924 0.151
C 2.469 0.883 2.612
O -0.397 -2.586 -1.158
H 2.307 1.139 3.660
H 3.840 -0.456 0.586
C 0.334 0.870 -1.835
C -1.928 -1.128 -2.224
H 3.320 1.480 2.269
C -0.540 -1.540 -1.756
H 2.055 -2.091 -1.359
H -3.074 1.346 -2.339
H 0.886 -1.185 0.619
H 0.813 -0.760 -3.137
H -1.874 -0.514 -3.123
H -3.457 -0.660 2.157
H 0.363 0.724 2.183
C 2.978 -0.985 1.008
H -0.594 0.876 -0.020
H -2.469 -2.045 -2.456
C -3.890 1.054 0.936

Rotational constants (GHz): 0.578, 0.293, 0.243

## O=C(Cc1ccccc1)[C@H]1CN[C@@H]2CCCC[C@H]2C1, C17H23NO

42
O=C(Cc1ccccc1)[C@H]1CN[C@@H]2CCCC[C@H]2C1 C17H23NO
C -1.768 2.770 1.240
H 1.412 0.457 1.026
C -0.311 2.496 0.907
H 3.136 -3.065 -2.993
C 2.255 -1.108 -2.764
H -4.004 -1.821 2.954
C 1.567 -2.053 -0.075
H 0.031 -1.083 -1.215
H 3.834 -2.105 -1.701
C 0.968 2.051 -1.194
C 0.931 -0.796 -0.658
H -4.505 -0.977 0.681
C -2.725 -0.165 3.446
O 0.587 3.042 1.511
H -0.957 1.247 -0.711
C -2.439 1.508 1.723
H -2.506 -0.525 4.441
H -3.510 1.142 -0.099
N 1.229 1.045 -2.214
H 1.814 1.439 -2.940
H -1.797 3.549 1.998
H 2.453 -3.910 -0.739
H 1.349 -1.364 -3.322
C 1.876 -0.137 -1.658
H 0.875 -2.523 0.625
H -2.267 3.130 0.338
H 0.553 2.937 -1.676
C 0.533 0.197 0.427
C -2.165 1.026 3.003
C -3.286 0.775 0.895
C 2.892 -2.369 -2.190
H -0.200 -0.254 1.101
H 1.068 -3.387 -1.683
H 2.454 -1.767 0.501
H 2.794 0.139 -1.107
H 2.938 -0.620 -3.465
H 1.871 2.354 -0.648
C -0.029 1.485 -0.185
C -3.848 -0.420 1.334
H -1.503 1.588 3.651
C 1.969 -3.033 -1.173
C -3.567 -0.894 2.610

Rotational constants (GHz): 0.594, 0.235, 0.192

## O=C(Cc1ccccc1)N1CC[C@H]2COCCCC[C@@H]21, C17H23NO2

43
O=C(Cc1ccccc1)N1CC[C@H]2COCCCC[C@@H]21 C17H23NO2
H 0.628 -0.220 -2.549
C -0.445 -2.010 0.254
C 0.151 -1.067 -2.051
H 0.697 -1.960 -2.369
C 0.639 2.492 2.711
C -2.238 -0.038 -2.162
C -0.403 3.275 2.223
C 0.546 -2.493 1.316
N 1.728 -1.116 -0.127
H 1.791 1.199 -1.488
H -1.519 -0.660 1.530
H -2.165 -2.307 1.493
C 0.328 -0.932 -0.540
C -0.575 3.409 0.850
C 1.501 1.845 1.833
H -1.072 3.777 2.906
O 3.736 -0.303 0.532
C 1.331 1.968 0.454
H 2.313 1.239 2.216
C 2.257 1.255 -0.506
H 2.745 -2.265 1.281
H -1.381 4.016 0.460
H 2.065 -3.194 -0.063
C -1.742 -1.514 0.876
H 0.782 2.387 3.777
C 0.287 2.757 -0.027
H -0.676 -2.843 -0.414
H -3.165 -0.194 -2.716
H -1.281 -1.272 -3.612
C 1.890 -2.359 0.619
H -1.830 0.919 -2.502
H 0.334 -3.506 1.654
H 3.191 1.806 -0.606
C 2.647 -0.123 0.003
H 0.144 2.858 -1.096
H 0.008 0.056 -0.217
H -3.539 0.625 -0.586
O -2.759 -1.167 -0.043
H -1.734 -2.109 -2.150
H -1.845 0.683 -0.140
C -1.296 -1.183 -2.525
H 0.520 -1.826 2.181
C -2.590 0.093 -0.677

Rotational constants (GHz): 0.414, 0.334, 0.252

## O=C(Cc1ccccc1)N1CC[C@H]2CSCC[C@H]21, C15H19NOS

37
O=C(Cc1ccccc1)N1CC[C@H]2CSCC[C@H]21 C15H19NOS
C 1.962 0.410 -1.650
C 2.547 0.850 -0.328
H -3.680 -2.924 0.218
S -4.008 -0.843 1.274
C 2.660 2.444 1.486
H 0.724 -2.216 -0.997
C -2.112 -1.694 -0.607
H 2.239 -0.626 -1.848
H -1.164 -1.722 1.330
H -2.009 -2.264 -1.536
C 0.255 -1.516 -0.302
H -1.517 0.627 1.023
C 3.527 0.088 0.307
C 2.118 2.033 0.275
H -0.915 -3.214 0.421
C 0.455 0.584 -1.677
C -3.586 0.730 0.493
H -2.119 0.067 -1.902
C -1.725 -0.248 -0.935
C 4.073 0.500 1.519
C -3.538 -1.896 -0.115
H -1.858 1.771 -0.273
H -4.239 -1.716 -0.932
H 3.863 -0.834 -0.150
H 4.060 1.999 3.055
H -4.223 0.876 -0.382
H 2.318 3.363 1.942
H 1.356 2.629 -0.213
H 0.998 -1.217 0.436
C -0.993 -2.132 0.335
C 3.640 1.679 2.112
O -0.070 1.543 -2.231
H 2.349 1.029 -2.458
C -2.114 0.787 0.123
H 4.832 -0.102 1.998
N -0.270 -0.354 -1.028
H -3.834 1.504 1.217

Rotational constants (GHz): 0.727, 0.213, 0.207

## O=C(Cc1ccccc1)N1CC[C@H]2CSCC[C@@H]21, C15H19NOS

37
O=C(Cc1ccccc1)N1CC[C@H]2CSCC[C@@H]21 C15H19NOS
H -4.051 2.000 -1.147
C 2.658 1.202 -0.251
H 1.137 -1.523 2.148
H -0.619 -2.687 -0.333
H 0.709 2.492 1.441
S 0.755 1.173 3.466
H 2.671 0.170 1.617
H 2.712 -0.022 -2.088
H 2.260 2.542 2.287
H -4.278 0.140 0.471
C -2.581 -0.932 -0.288
N 1.458 -0.793 -0.592
C -2.334 1.141 -2.114
H -0.431 -1.679 1.355
H -2.683 -1.741 0.425
H -0.770 -2.771 -2.078
C -0.351 -0.054 2.725
H -1.201 0.456 2.266
C 0.876 -1.640 -1.486
H 0.021 0.528 0.200
C 1.457 1.885 1.954
H 2.043 1.928 -0.788
H -0.728 -0.634 3.566
C 1.975 0.791 1.045
H -2.235 1.945 -2.831
C -3.482 0.129 -0.261
C -3.357 1.172 -1.170
C -0.553 -2.101 -1.248
C 2.700 -0.121 -1.006
C 0.841 -0.110 0.554
H 3.568 -0.717 -0.716
O 1.480 -2.008 -2.486
H 3.647 1.629 -0.099
C 0.316 -0.964 1.697
H -0.644 0.060 -2.876
C -1.547 -0.966 -1.220
C -1.439 0.079 -2.141

Rotational constants (GHz): 0.482, 0.343, 0.253